**Calculated torsional profiles (gas phase, the rest relaxed at each angle, atoms numbered as in the SMILES, hydrogens last, ±0.4 kJ/mol)**

N#Cc1ccc(/C=C/C=O)cc1

C5-C6-C7-C8 angle (degrees): relative energy (kJ/mol)
- 0: 0.0
- 30: 2.2
- 60: 11.2
- 90: 18.2
- 120: 11.1
- 150: 2.1
- 180: 0.0
- 210: 2.1
- 240: 11.1
- 270: 18.2
- 300: 11.2
- 330: 2.2

CCCCBr

C1-C2-C3-C4 angle (degrees): relative energy (kJ/mol)
- 0: 22.1
- 30: 12.0
- 60: 2.8
- 90: 6.3
- 120: 12.4
- 150: 5.8
- 180: 0.0
- 210: 5.8
- 240: 12.4
- 270: 6.3
- 300: 2.8
- 330: 12.0